Computed enthalpies of isomers (gas phase, 298.15 K)

**C17H17N3O3 (±4 kJ/mol)**

isomer: relative enthalpy (kJ/mol)
CNc1cc(C(=O)O)cc(N/C=C\c2cccnc2)c1C(C)=O: 0
CC(=O)[C@@]1(C#N)c2cnc3ncccc3c2C[C@@H](O)[C@@H]1CCO: 26
N#Cc1ccnc2cc(/C=C/C[C@@]3(CCO)O[C@@H]3CO)cnc12: 202
C#C[C@@H]1CC[C@H](NC(=O)c2cc(C#CC(=O)OC)cnc2N)C1: 220

**C9H13N3O7S (±1.3 kJ/mol)**

COC(=O)N(O)[C@@]1(C=O)CSC[C@@H]([N+](=O)[O-])[C@@H]1C(N)=O: 0
COC(=O)N(O)[C@@]1(C=O)CSC[C@@H]([N+](=O)[O-])[C@H]1C(N)=O: 0
COC(=O)N(O)[C@@]1(C=O)CSC[C@H]([N+](=O)[O-])[C@H]1C(N)=O: 11

**C9H15NOS2 (±1 kJ/mol)**

CS[C@@H]1S[C@@H]1/C=N/[C@H]1CCCOC1: 0
CS[C@@H]1S[C@H]1/C=N/[C@H]1CCCOC1: 3
CS[C@@H]1S[C@@H]1/C=N\[C@H]1CCCOC1: 17
CS[C@@H]1S[C@@H]1/C=N\[C@@H]1CCCOC1: 17

**C10H17NS (±2 kJ/mol)**

C1CC[C@@]23SCN[C@@H]2CC[C@@H]3C1: 0
C1CC[C@@]23NCC[C@@H]2CS[C@H]3C1: 5
C1CN[C@@H]2CC[C@H]3SCC[C@@]23C1: 12
C1CC[C@@]23CCC[C@@H]2NS[C@@H]3C1: 36
C1N[C@@H]2CC[C@H]3CC[C@@H]3[C@H]2CS1: 104

**C12H24NOP (±1 kJ/mol)**

CP(C)[C@@H]1CCN[C@@]2(CCO)CCC[C@@H]12: 0
CP(C)[C@@H]1CCN[C@]2(CCO)CCC[C@H]12: 1
CP(C)[C@@H]1CCN[C@]2(CCO)CCC[C@@H]12: 16
CP(C)[C@@H]1CCN[C@@]2(CCO)CCC[C@H]12: 37

**C2H4BrFS (±1 kJ/mol)**

F[C@@H](S)CBr: 0
FC[C@@H](S)Br: 11
FCSCBr: 18